Conformers, computed (gas phase, atoms numbered as in the SMILES, hydrogens last, ±0.004 eV)

CN[C@H]1C[C@H]1[C@H](O)c1cncnc1

| conformer | shape | energy above the lowest (eV) |
| --- | --- | --- |
| 1 | C1-N2-C3-C4 -161°; C4-C5-C6-O7 31°; C5-C6-O7-H23 42°; C5-C6-C8-C9 99°; hydrogen bond O7-H···N2 1.88 Å | 0.000 |
| 2 | C1-N2-C3-C4 82°; C4-C5-C6-O7 29°; C5-C6-O7-H23 44°; C5-C6-C8-C9 -76°; hydrogen bond O7-H···N2 1.89 Å | 0.010 |
| 3 | C1-N2-C3-C4 85°; C4-C5-C6-O7 -87°; C5-C6-O7-H23 50°; C5-C6-C8-C9 75° | 0.130 |

CN[C@H]1C[C@H]1[C@@H](O)c1cncnc1

| conformer | shape | energy above the lowest (eV) |
| --- | --- | --- |
| 1 | C1-N2-C3-C4 84°; C4-C5-C6-O7 21°; C5-C6-O7-H23 52°; C5-C6-C8-C9 -158°; hydrogen bond O7-H···N2 1.96 Å | 0.000 |
| 2 | C1-N2-C3-C4 -170°; C4-C5-C6-O7 30°; C5-C6-O7-H23 43°; C5-C6-C8-C9 -127°; hydrogen bond O7-H···N2 1.89 Å | 0.001 |
| 3 | C1-N2-C3-C4 -169°; C4-C5-C6-O7 32°; C5-C6-O7-H23 42°; C5-C6-C8-C9 58°; hydrogen bond O7-H···N2 1.89 Å | 0.002 |
| 4 | C1-N2-C3-C4 -162°; C4-C5-C6-O7 160°; C5-C6-O7-H23 180°; C5-C6-C8-C9 -75° | 0.099 |
| 5 | C1-N2-C3-C4 179°; C4-C5-C6-O7 137°; C5-C6-O7-H23 -69°; C5-C6-C8-C9 -101° | 0.110 |

CN[C@H]1C[C@@H]1[C@@H](O)c1cncnc1

| conformer | shape | energy above the lowest (eV) |
| --- | --- | --- |
| 1 | C1-N2-C3-C4 -155°; C4-C5-C6-O7 83°; C5-C6-O7-H23 -42°; C5-C6-C8-C9 -89° | 0.000 |
| 2 | C1-N2-C3-C4 89°; C4-C5-C6-O7 82°; C5-C6-O7-H23 -43°; C5-C6-C8-C9 -88° | 0.020 |
| 3 | C1-N2-C3-C4 -155°; C4-C5-C6-O7 85°; C5-C6-O7-H23 179°; C5-C6-C8-C9 -75° | 0.034 |
| 4 | C1-N2-C3-C4 -157°; C4-C5-C6-O7 -34°; C5-C6-O7-H23 -178°; C5-C6-C8-C9 -74° | 0.056 |
| 5 | C1-N2-C3-C4 88°; C4-C5-C6-O7 -32°; C5-C6-O7-H23 -180°; C5-C6-C8-C9 113° | 0.065 |

CN[C@H]1C[C@H]1NC(C)=O

| conformer | shape | energy above the lowest (eV) |
| --- | --- | --- |
| 1 | C1-N2-C3-C4 -165°; C4-C5-N6-C7 -112°; C5-N6-C7-C8 177° | 0.000 |
| 2 | C1-N2-C3-C4 80°; C4-C5-N6-C7 -116°; C5-N6-C7-C8 178° | 0.020 |
| 3 | C1-N2-C3-C4 -166°; C4-C5-N6-C7 -90°; C5-N6-C7-C8 -13° | 0.083 |
| 4 | C1-N2-C3-C4 79°; C4-C5-N6-C7 -92°; C5-N6-C7-C8 -13° | 0.106 |

CN[C@H]1C[C@@H]1OC(F)(F)F

| conformer | shape | energy above the lowest (eV) |
| --- | --- | --- |
| 1 | C1-N2-C3-C4 -159°; C4-C5-O6-C7 -155°; C5-O6-C7-F8 -177° | 0.000 |
| 2 | C1-N2-C3-C4 85°; C4-C5-O6-C7 -156°; C5-O6-C7-F8 -59° | 0.014 |
| 3 | C1-N2-C3-C4 85°; C4-C5-O6-C7 84°; C5-O6-C7-F8 176° | 0.028 |
| 4 | C1-N2-C3-C4 -144°; C4-C5-O6-C7 -154°; C5-O6-C7-F8 -58° | 0.086 |

CN[C@H]1C[C@]2(C#CN3CCCC3)C[C@H](S)CC[C@]12B(O)O

| conformer | shape | energy above the lowest (eV) |
| --- | --- | --- |
| 1 | C1-N2-C3-C4 180°; C13-C14-S15-H40 -175°; C17-C18-B19-O20 -137°; C18-B19-O20-H45 9°; C18-B19-O21-H46 179°; hydrogen bond O20-H···N2 1.82 Å | 0.000 |
| 2 | C1-N2-C3-C4 170°; C13-C14-S15-H40 49°; C17-C18-B19-O20 -40°; C18-B19-O20-H45 -178°; C18-B19-O21-H46 -8° | 0.140 |
| 3 | C1-N2-C3-C4 80°; C13-C14-S15-H40 -179°; C17-C18-B19-O20 -122°; C18-B19-O20-H45 -5°; C18-B19-O21-H46 -180°; hydrogen bond O20-H···N2 1.86 Å | 0.161 |
| 4 | C1-N2-C3-C4 71°; C13-C14-S15-H40 -64°; C17-C18-B19-O20 14°; C18-B19-O20-H45 178°; C18-B19-O21-H46 -175°; hydrogen bond N2-H···O21 2.20 Å | 0.348 |
| 5 | C1-N2-C3-C4 71°; C13-C14-S15-H40 49°; C17-C18-B19-O20 -166°; C18-B19-O20-H45 -175°; C18-B19-O21-H46 179°; hydrogen bond N2-H···O20 2.20 Å | 0.352 |